**Bond strengths of c1[nH]nc2c1CCC2 (calculated, gas phase, 298.15 K, ±0.5 kcal/mol)**

bond  radicals formed                           bond dissociation enthalpy (kcal/mol)
C-H   [CH]1CCc2n[nH]cc21 + [H] (hydrogen atom)  88.9
C-H   [CH]1CCc2c[nH]nc21 + [H] (hydrogen atom)  89.4
C-H   [CH]1Cc2c[nH]nc2C1 + [H] (hydrogen atom)  97.0
N-H   C1=C2CCCC2=N[N]1 + [H] (hydrogen atom)    104.7
C-H   [c]1[nH]nc2c1CCC2 + [H] (hydrogen atom)   118.9